# Computed reaction energies (gas phase, 298.15 K, ±0.6 kcal/mol)

reaction                                                                         type                                                                reaction enthalpy (kcal/mol)  ΔG (kcal/mol)  log10 K
ClCC=COc1ccccc1 → ClC=C=COc1ccccc1 + [H][H]                                      reverse of the hydrogenation of the C=C bond                        45.4                          36.5           -26.7
ClC=CC(Br)Oc1ccccc1 → ClC=C=COc1ccccc1 + Br                                      reverse of the addition of hydrogen bromide to the C=C bond         31.7                          20.2           -14.8
ClC1CC=CCC1=COc1ccccc1 → ClC=C=COc1ccccc1 + C=CC=C                               reverse of the Diels-Alder reaction with 1,3-butadiene              59.0                          43.8           -32.1
ClCC(Cl)=COc1ccccc1 → ClC=C=COc1ccccc1 + Cl                                      reverse of the addition of hydrogen chloride to the C=C bond        28.9                          17.8           -13.0
CNC1C(Cl)CSC1OC + Cl → CNC1CCSC1OC + ClCl                                        reverse of the chlorination of a saturated carbon                   28.0                          27.4           -20.1
CNC1CC(Cl)SC1OC + Cl → CNC1CCSC1OC + ClCl                                        reverse of the chlorination of a saturated carbon                   29.5                          28.9           -21.1
CNC1CCS(=O)C1OC + O → CNC1CCSC1OC + OO                                           reverse of the oxidation of the sulfur atom with hydrogen peroxide  47.1                          46.0           -33.8
C=Cc1cnc(C(C)(C)C)cn1 → C#Cc1cnc(C(C)(C)C)cn1 + [H][H]                           reverse of the hydrogenation of the C#C bond to C=C                 44.2                          35.2           -25.8
C#Cc1cnc(C(C)C)cn1 + CC → C#Cc1cnc(C(C)(C)C)cn1 + C                              reverse of the exchange of groups with methane                      -4.2                          -2.6           1.9
C#Cc1cnc(C(C)(C)C)c([N+](=O)[O-])n1 + O → C#Cc1cnc(C(C)(C)C)cn1 + O[N+](=O)[O-]  reverse of the nitration of the aromatic ring with nitric acid      22.0                          20.5           -15.0
C#Cc1cnc(C(C)(C)CCl)cn1 + Cl → C#Cc1cnc(C(C)(C)C)cn1 + ClCl                      reverse of the chlorination of a saturated carbon                   28.9                          28.1           -20.6
O=S1CSc2cccnc21 + O → c1cnc2c(c1)SCS2 + OO                                       reverse of the oxidation of the sulfur atom with hydrogen peroxide  46.1                          44.8           -32.8
ClC1Sc2cccnc2S1 + Cl → c1cnc2c(c1)SCS2 + ClCl                                    reverse of the chlorination of a saturated carbon                   27.8                          27.3           -20.0
Clc1ccc2c(n1)SCS2 + Cl → c1cnc2c(c1)SCS2 + ClCl                                  reverse of the chlorination of the aromatic ring                    29.9                          29.4           -21.6
Clc1ccnc2c1SCS2 + Cl → c1cnc2c(c1)SCS2 + ClCl                                    reverse of the chlorination of the aromatic ring                    29.1                          28.6           -21.0